# Vibrations of CC(=O)Nc1ccnc([SiH3])n1, C6H9N3OSi, calculated (gas phase, harmonic)

Vibrational wavenumbers, cm⁻¹: 11, 30, 54, 80, 120, 149, 203, 234, 329, 356, 409, 428, 544, 550, 587, 649, 653, 678, 712, 759, 811, 880, 894, 931, 961, 961, 995, 1010, 1016, 1028, 1059, 1106, 1204, 1242, 1261, 1332, 1367, 1407, 1447, 1478, 1497, 1544, 1605, 1620, 1773, 2266, 2270, 2278, 3058, 3135, 3167, 3181, 3265, 3620
Zero-point energy: 91.8 kcal/mol
Entropy at 298.15 K (vibrations below 60 cm^-1 counted as 60): 452.4 J/(mol K)
Rotational constants (GHz): 2.357, 0.484, 0.405